**Calculated molecules in contact (isolated molecules, best geometry found, against the relaxed molecules far apart, ±0.4 kJ/mol)**

{"pair": "C[C@@H](O)[C@@H](O)S with formaldehyde (C=O)", "energy_gained_on_contact_kj_per_mol": 11.4}
{"pair": "N/C=C/Br with acetamide (CC(N)=O)", "energy_gained_on_contact_kj_per_mol": 29.9}
{"pair": "NC(=O)[C@@H](F)Cl with 2-pyridone (O=c1cccc[nH]1)", "energy_gained_on_contact_kj_per_mol": 48.1}